# Computed bonds broken and formed (gas phase, 298.15 K, bond dissociation enthalpies in kcal/mol, machine-learned potential, ±0.5 kcal/mol)

CSC1CCC(Br)CC1 + O (water) → OC1CCC(Br)CC1 + CS (methanethiol): ΔH 9.1 kcal/mol
  broken: C-S in CSC1CCC(Br)CC1 72.6, O-H in O (water) 118.6
  formed: C-O in OC1CCC(Br)CC1 96.0, S-H in CS (methanethiol) 86.1